# Calculated reaction enthalpies from bond strengths (gas phase, 298.15 K, bond dissociation enthalpies in kJ/mol, ±2 kJ/mol)

SCSc1nnsn1 + ClCl (chlorine) -> SC(Cl)Sc1nnsn1 + Cl (hydrogen chloride); broken C-H in SCSc1nnsn1 384.2, Cl-Cl in ClCl (chlorine) 242.0; formed C-Cl in SC(Cl)Sc1nnsn1 295.0, H-Cl in Cl (hydrogen chloride) 431.1; ΔH 626.2 - 726.1 = -99.9 kJ/mol